**Calculated geometry and vibrations (gas phase, Å, at the energy minimum)**

**C#C[C@@H]1CCCCC[C@]1(O)S(=O)(=O)Nc1cccc2ccccc12, C19H21NO3S**

Frequencies (harmonic, cm-1): 28, 34, 44, 82, 100, 107, 109, 134, 139, 167, 178, 214, 230, 241, 256, 272, 296, 306, 322, 325, 344, 397, 417, 422, 426, 436, 452, 472, 478, 483, 512, 515, 548, 567, 573, 600, 627, 641, 654, 655, 658, 709, 744, 758, 763, 788, 800, 808, 812, 837, 848, 877, 890, 918, 928, 941, 956, 974, 977, 984, 991, 999, 1039, 1041, 1067, 1089, 1094, 1109, 1128, 1159, 1161, 1168, 1188, 1192, 1193, 1213, 1230, 1239, 1267, 1275, 1279, 1291, 1316, 1330, 1340, 1353, 1373, 1380, 1389, 1396, 1401, 1406, 1413, 1417, 1435, 1448, 1486, 1488, 1491, 1494, 1500, 1509, 1513, 1558, 1626, 1642, 1675, 2171, 3033, 3038, 3039, 3044, 3054, 3067, 3070, 3084, 3086, 3104, 3115, 3175, 3179, 3182, 3194, 3202, 3207, 3231, 3458, 3590, 3756
Zero-point energy: 231.1 kcal/mol
Entropy at 298.15 K (vibrations below 60 cm^-1 counted as 60): 622.8 J/(mol K)
Rotational constants (GHz): 0.369, 0.185, 0.155

45
C19H21NO3S
C 2.778 1.742 -0.066
C 1.781 1.204 0.347
C 0.552 0.572 0.821
C -0.180 1.424 1.878
C 0.679 2.068 2.961
C 1.698 1.151 3.649
C 1.303 -0.323 3.734
C 1.674 -1.109 2.477
C 0.749 -0.883 1.282
O -0.548 -1.370 1.518
S 1.454 -1.922 -0.076
O 0.892 -3.220 0.159
O 2.865 -1.734 -0.139
N 0.892 -1.370 -1.511
C -0.457 -1.400 -1.951
C -1.173 -2.572 -1.912
C -2.509 -2.604 -2.357
C -3.102 -1.481 -2.867
C -2.380 -0.267 -2.947
C -2.978 0.902 -3.481
C -2.286 2.083 -3.546
C -0.958 2.145 -3.075
C -0.350 1.031 -2.555
C -1.040 -0.207 -2.477
H 3.672 2.199 -0.414
H -0.132 0.502 -0.027
H -0.946 0.789 2.320
H -0.706 2.216 1.344
H 1.209 2.923 2.538
H -0.007 2.471 3.709
H 2.653 1.212 3.123
H 1.880 1.537 4.653
H 1.844 -0.782 4.564
H 0.241 -0.439 3.958
H 1.654 -2.180 2.690
H 2.694 -0.862 2.184
H -0.497 -2.334 1.503
H 1.474 -0.620 -1.853
H -0.701 -3.466 -1.537
H -3.056 -3.535 -2.306
H -4.124 -1.505 -3.220
H -3.998 0.842 -3.835
H -2.755 2.967 -3.954
H -0.415 3.078 -3.119
H 0.663 1.126 -2.187

**C=CCC/N=C(/Cc1ccc(Cl)cc1)OC, C13H16ClNO**

Frequencies (harmonic, cm-1): 24, 34, 51, 55, 86, 101, 109, 125, 158, 208, 219, 249, 288, 308, 332, 373, 384, 415, 418, 457, 492, 502, 614, 638, 643, 665, 704, 741, 800, 822, 847, 860, 867, 887, 928, 953, 969, 990, 1001, 1014, 1035, 1041, 1093, 1109, 1119, 1123, 1163, 1180, 1190, 1199, 1218, 1222, 1249, 1275, 1294, 1301, 1322, 1326, 1356, 1359, 1385, 1440, 1458, 1479, 1484, 1486, 1511, 1514, 1517, 1531, 1621, 1645, 1693, 1729, 3022, 3037, 3039, 3069, 3078, 3094, 3119, 3122, 3134, 3144, 3157, 3172, 3184, 3207, 3211, 3229
Zero-point energy: 165.9 kcal/mol
Entropy at 298.15 K (vibrations below 60 cm^-1 counted as 60): 544.7 J/(mol K)
Rotational constants (GHz): 0.713, 0.271, 0.217

32
C13H16ClNO
C -0.468 0.975 3.150
C -1.707 0.891 2.667
C -2.278 -0.319 1.996
C -2.978 0.002 0.675
N -2.073 0.622 -0.285
C -1.304 -0.135 -0.948
C -0.306 0.462 -1.904
C 1.094 0.480 -1.330
C 1.306 0.935 -0.028
C 2.586 0.977 0.510
C 3.662 0.561 -0.264
Cl 5.260 0.606 0.405
C 3.477 0.108 -1.562
C 2.189 0.070 -2.086
O -1.314 -1.485 -0.757
C -0.582 -2.320 -1.647
H 0.223 0.146 3.063
H -0.116 1.869 3.644
H -2.371 1.744 2.766
H -1.492 -1.057 1.826
H -3.019 -0.779 2.657
H -3.418 -0.912 0.274
H -3.783 0.713 0.864
H -0.305 -0.066 -2.857
H -0.645 1.479 -2.087
H 0.463 1.256 0.569
H 2.751 1.329 1.517
H 4.326 -0.210 -2.148
H 2.041 -0.283 -3.098
H 0.479 -2.076 -1.643
H -0.976 -2.255 -2.661
H -0.720 -3.331 -1.278